Computed enthalpies of isomers (gas phase, 298.15 K):

C7H4BrN5O (±0.2 kcal/mol):

isomer	ΔH relative to the lowest isomer listed (kcal/mol)
O/N=C\c1ncnc2cc(Br)nnc12	0.0
O/N=C/c1ncnc2cc(Br)nnc12	0.7

C9H11BO2 (±0.5 kcal/mol):

isomer	ΔH relative to the lowest isomer listed (kcal/mol)
Cc1ccc(/C=C/B(O)O)cc1	0.0
C=C(C)c1cccc(B(O)O)c1	1.2
C=C(B(O)O)c1cccc(C)c1	1.3
OB(O)/C=C/Cc1ccccc1	4.6
C=CCc1ccc(B(O)O)cc1	5.4
O=C(O)BCCc1ccccc1	69.5

C15H20N2O3S (±0.3 kcal/mol):

isomer	ΔH relative to the lowest isomer listed (kcal/mol)
CS[C@H]1OCC[C@H](C(=O)N[C@H]2Cc3ccccc3N2)CO1	0.0
CS[C@H]1OCC[C@@H](C(=O)N[C@H]2Cc3ccccc3N2)CO1	0.8
CS[C@H]1OCC[C@@H](C(=O)N[C@@H]2Cc3ccccc3N2)CO1	1.5
CS[C@H]1OCC[C@H](C(=O)N[C@@H]2Cc3ccccc3N2)CO1	3.6